Electron affinities of radicals, calculated (gas phase, 298.15 K, from a machine-learned potential, ±2 kJ/mol)

radical: anion; electron affinity (kJ/mol)
- [CH2]C(=O)Nc1cnco1: [CH2-]C(=O)Nc1cnco1; 203
- CC(=O)[N]c1cnco1: CC(=O)[N-]c1cnco1; 265
- [CH2]C(=O)c1cnco1: [CH2-]C(=O)c1cnco1; 222
- [CH2]S(=O)(=O)c1cnco1: [CH2-]S(=O)(=O)c1cnco1; 263